# Electron affinities of radicals (computed, gas phase, 298.15 K, ±0.5 kcal/mol)

radical,anion,electron affinity (kcal/mol)
CSCCC[CH]S(C)(=O)=O,CSCCC[CH-]S(C)(=O)=O,48.3
[CH2]S(=O)(=O)CCCCSC,[CH2-]S(=O)(=O)CCCCSC,54.3
FC(F)(F)CCCC[S],FC(F)(F)CCCC[S-],52.7
N#C[CH]CCCCc1ccccc1,N#C[CH-]CCCCc1ccccc1,35.1
N#C[CH]CCCOP(=O)(O)O,N#C[CH-]CCCOP(=O)(O)O,56.3
N#CCCCCOP([O])(=O)O,N#CCCCCOP(=O)([O-])O,108.7
N#CCCCCOS([O])(=O)=O,N#CCCCCOS(=O)(=O)[O-],117.6
[NH]C(=O)CCCCBr,[NH-]C(=O)CCCCBr,71.7
NC(=O)[CH]CCCBr,NC(=O)[CH-]CCCBr,39.7
[NH]C(=O)CCCCC(N)=O,[NH-]C(=O)CCCCC(N)=O,81.9
NC(=O)[CH]CCCC(N)=O,NC(=O)[CH-]CCCC(N)=O,52.6